Enthalpies of isomers (calculated, gas phase, 298.15 K)

C4H6O (±0.2 kcal/mol)

{"isomer": "OCC1C=C1", "enthalpy_above_the_lowest_of_these_kcal_per_mol": 45.3}
{"isomer": "C=CC(=C)O", "enthalpy_above_the_lowest_of_these_kcal_per_mol": 3.8}
{"isomer": "CC(C)=C=O", "enthalpy_above_the_lowest_of_these_kcal_per_mol": 0.0}

C2H8BNO2Si (±0.17 kcal/mol)

{"isomer": "OB(O)[C@@H]1N[C@H]1[SiH3]", "enthalpy_above_the_lowest_of_these_kcal_per_mol": 0.0}
{"isomer": "OB(O)[C@@H]1N[C@@H]1[SiH3]", "enthalpy_above_the_lowest_of_these_kcal_per_mol": 1.8}

C10H19N5O2S (±0.8 kcal/mol)

{"isomer": "CNCSCc1cc(N(C)[C@@H](NC)C(=O)O)n[nH]1", "enthalpy_above_the_lowest_of_these_kcal_per_mol": 34.6}
{"isomer": "CN[C@@H](CO)[C@](O)(c1nnns1)[C@@]1(C)CCNC1", "enthalpy_above_the_lowest_of_these_kcal_per_mol": 59.2}
{"isomer": "CC(C)S[C@@H]1N[C@@H](NC(=O)O)NC[C@H]1[C@@H](N)C#N", "enthalpy_above_the_lowest_of_these_kcal_per_mol": 0.0}